Bonds broken and formed (calculated, gas phase, 298.15 K, bond dissociation enthalpies in kcal/mol, ±0.6 kcal/mol)

Cc1cc2ccc(C(C)(C)C)cc2o1 + ammonia (N) -> methylamine (CN) + CC(C)(C)c1ccc2ccoc2c1
Broken: C-C in Cc1cc2ccc(C(C)(C)C)cc2o1 113.2, N-H in ammonia (N) 107.2
Formed: C-N in methylamine (CN) 84.2, C-H in CC(C)(C)c1ccc2ccoc2c1 119.4
ΔH = 220.4 - 203.6 = 16.8 kcal/mol

Cc1cc2ccc(C3CC3)cc2o1 + chlorine (ClCl) -> Cc1oc2cc(C3CC3)ccc2c1Cl + hydrogen chloride (Cl)
Broken: C-H in Cc1cc2ccc(C3CC3)cc2o1 120.0, Cl-Cl in chlorine (ClCl) 57.8
Formed: C-Cl in Cc1oc2cc(C3CC3)ccc2c1Cl 102.2, H-Cl in hydrogen chloride (Cl) 103.0
ΔH = 177.8 - 205.2 = -27.4 kcal/mol

Cc1cc2ccc(C=O)cc2o1 + chloromethane (CCl) -> ethane (CC) + O=Cc1ccc2cc(Cl)oc2c1
Broken: C-C in Cc1cc2ccc(C=O)cc2o1 114.0, C-Cl in chloromethane (CCl) 83.6
Formed: C-C in ethane (CC) 90.0, C-Cl in O=Cc1ccc2cc(Cl)oc2c1 101.1
ΔH = 197.6 - 191.1 = 6.5 kcal/mol

Cc1cc2ccc(O)cc2o1 + hydrogen bromide (Br) -> bromomethane (CBr) + Oc1ccc2ccoc2c1
Broken: C-C in Cc1cc2ccc(O)cc2o1 113.6, Br-H in hydrogen bromide (Br) 87.2
Formed: C-Br in bromomethane (CBr) 70.2, C-H in Oc1ccc2ccoc2c1 119.7
ΔH = 200.8 - 189.9 = 10.9 kcal/mol